Electron affinities of radicals, computed (isolated molecules, 298.15 K, ±0.5 kcal/mol)

radical: anion | electron affinity (kcal/mol)
C=CCOC(=O)[C](N)OC: C=CCOC(=O)[C-](N)OC | 22.9
C=CCOC(=O)C([NH])OC: C=CCOC(=O)C([NH-])OC | 41.1